Conformers of C=C[C@H](CCl)S/C=C/c1cccs1, computed (isolated molecules, atoms numbered as in the SMILES, hydrogens last, ±0.1 kcal/mol):

conformer: shape, energy above the lowest (kcal/mol)
- 1: C1-C2-C3-C4 7°; C2-C3-C4-Cl5 70°; C2-C3-S6-C7 -162°; C3-S6-C7-C8 -137°; C7-C8-C9-C10 -175°, 0.00
- 2: C1-C2-C3-C4 -125°; C2-C3-C4-Cl5 -62°; C2-C3-S6-C7 -70°; C3-S6-C7-C8 -149°; C7-C8-C9-C10 178°, 0.32
- 3: C1-C2-C3-C4 -126°; C2-C3-C4-Cl5 175°; C2-C3-S6-C7 -62°; C3-S6-C7-C8 -143°; C7-C8-C9-C10 -174°, 0.33
- 4: C1-C2-C3-C4 11°; C2-C3-C4-Cl5 67°; C2-C3-S6-C7 63°; C3-S6-C7-C8 142°; C7-C8-C9-C10 -16°, 0.42
- 5: C1-C2-C3-C4 -129°; C2-C3-C4-Cl5 66°; C2-C3-S6-C7 -64°; C3-S6-C7-C8 146°; C7-C8-C9-C10 -17°, 1.21